**Effects of one substituent (computed, gas phase, 298.15 K, machine-learned potential, ±2 kJ/mol)**

Bond dissociation enthalpy:

substituent	molecule	product	bond dissociation enthalpy (kJ/mol)
hydroxy	C=CC(=O)CO	C=CC(=O)[CH]O + [H]	333.0
4-aminophenyl	C=CC(=O)Cc1ccc(N)cc1	C=CC(=O)[CH]c1ccc(N)cc1 + [H]	335.7
phenoxy	C=CC(=O)COc1ccccc1	C=CC(=O)[CH]Oc1ccccc1 + [H]	358.3
2-furyl	C=CC(=O)Cc1ccco1	C=CC(=O)[CH]c1ccco1 + [H]	325.1
silyl	C=CC(=O)C[SiH3]	C=CC(=O)[CH][SiH3] + [H]	393.2

substituent	molecule	product	bond dissociation enthalpy (kJ/mol)
carboxymethyl	CC(=O)OCN(C)C(=O)CCC(=O)O	CC(=O)OCN(C)[C]=O + [CH2]CC(=O)O	367.3
dimethylamino	CC(=O)OCN(C)C(=O)CN(C)C	CC(=O)OCN(C)[C]=O + [CH2]N(C)C	327.7
ethynyl	C#CCC(=O)N(C)COC(C)=O	C#C[CH2] + CC(=O)OCN(C)[C]=O	308.0
isopropyl	CC(=O)OCN(C)C(=O)CC(C)C	CC(=O)OCN(C)[C]=O + [CH2]C(C)C	365.1
bromo	CC(=O)OCN(C)C(=O)CBr	CC(=O)OCN(C)[C]=O + [CH2]Br	352.8

Deprotonation enthalpy:

substituent	molecule	product	deprotonation enthalpy (kJ/mol)
dimethylamino	CN(C)c1cccc(C(=O)OCS(C)(=O)=O)c1	CN(C)c1cccc(C(=O)O[CH-]S(C)(=O)=O)c1	1512.0
ethynyl	C#Cc1cccc(C(=O)OCS(C)(=O)=O)c1	C#Cc1cccc(C(=O)O[CH-]S(C)(=O)=O)c1	1498.3
ethyl	CCc1cccc(C(=O)OCS(C)(=O)=O)c1	CCc1cccc(C(=O)O[CH-]S(C)(=O)=O)c1	1509.0
acetyl	CC(=O)c1cccc(C(=O)OCS(C)(=O)=O)c1	CC(=O)c1cccc(C(=O)O[CH-]S(C)(=O)=O)c1	1488.2
hydroxy	CS(=O)(=O)COC(=O)c1cccc(O)c1	CS(=O)(=O)[CH-]OC(=O)c1cccc(O)c1	1499.4